Computed reaction enthalpies from bond strengths (isolated molecules, 298.15 K, bond dissociation enthalpies in kcal/mol, ±0.7 kcal/mol)

c1ccc2c(Nc3ccnc4c3CCC4)ccnc2c1 + ClCl → Cl + Clc1cnc2ccccc2c1Nc1ccnc2c1CCC2
Broken: H-C in c1ccc2c(Nc3ccnc4c3CCC4)ccnc2c1 112.0, Cl-Cl in ClCl 57.8
Formed: H-Cl in Cl 103.0, C-Cl in Clc1cnc2ccccc2c1Nc1ccnc2c1CCC2 95.5
ΔH = 169.8 - 198.5 = -28.7 kcal/mol